## Deprotonation enthalpies (calculated, isolated molecules, 298.15 K, from a machine-learned potential, ±0.5 kcal/mol)

### CSC(C)CCOC(C)=O

| ion formed | atom | deprotonation enthalpy (kcal/mol) |
| --- | --- | --- |
| [CH2-]C(=O)OCCC(C)SC | C | 366.7 |

### CSC(C)CCS(C)(=O)=O

| ion formed | atom | deprotonation enthalpy (kcal/mol) |
| --- | --- | --- |
| CSC(C)C[CH-]S(C)(=O)=O | C | 362.7 |
| [CH2-]S(=O)(=O)CCC(C)SC | C | 363.6 |

### CSC(C)CC[N+](=O)[O-]

| ion formed | atom | deprotonation enthalpy (kcal/mol) |
| --- | --- | --- |
| CSC(C)C[CH-][N+](=O)[O-] | C | 349.8 |

### CSCCC(C)C=O

| ion formed | atom | deprotonation enthalpy (kcal/mol) |
| --- | --- | --- |
| CSCC[C-](C)C=O | C | 358.9 |

### CSCCC(C)N

| ion formed | atom | deprotonation enthalpy (kcal/mol) |
| --- | --- | --- |
| CSCCC(C)[NH-] | N | 388.6 |

### CSCCC(C)NC(C)=O

| ion formed | atom | deprotonation enthalpy (kcal/mol) |
| --- | --- | --- |
| CSCCC(C)[N-]C(C)=O | N | 354.8 |
| [CH2-]C(=O)NC(C)CCSC | C | 374.5 |

### CSCCC(C)O

| ion formed | atom | deprotonation enthalpy (kcal/mol) |
| --- | --- | --- |
| CSCCC(C)[O-] | O | 368.3 |